**Conformers of C/N=C(\CF)C[C@H]1CO1 (calculated, gas phase, atoms numbered as in the SMILES, hydrogens last, from a machine-learned potential, ±0.1 kcal/mol)**

conformer: shape, relative energy (kcal/mol)
1: N2-C3-C4-F5 172°; N2-C3-C6-C7 97°; C3-C6-C7-C8 -45°, 0.00
2: N2-C3-C4-F5 180°; N2-C3-C6-C7 0°; C3-C6-C7-C8 95°, 0.49
3: N2-C3-C4-F5 -56°; N2-C3-C6-C7 -110°; C3-C6-C7-C8 -143°, 0.70
4: N2-C3-C4-F5 167°; N2-C3-C6-C7 118°; C3-C6-C7-C8 -136°, 1.02
5: N2-C3-C4-F5 -51°; N2-C3-C6-C7 104°; C3-C6-C7-C8 -29°, 1.44